Conformers of C#CCCC(=O)OP(=O)(O)O, computed (isolated molecules, atoms numbered as in the SMILES, hydrogens last, from a machine-learned potential, ±0.1 kcal/mol)

| conformer | shape | energy above the lowest (kcal/mol) |
| --- | --- | --- |
| 1 | C2-C3-C4-C5 180°; C3-C4-C5-O6 0°; C4-C5-O7-P8 -168°; C5-O7-P8-O9 78°; O7-P8-O10-H17 -114°; hydrogen bond O11-H···O6 2.03 Å | 0.00 |
| 2 | C2-C3-C4-C5 -180°; C3-C4-C5-O6 0°; C4-C5-O7-P8 173°; C5-O7-P8-O9 167°; O7-P8-O10-H17 -43°; hydrogen bond O10-H···O6 1.90 Å | 0.10 |
| 3 | C2-C3-C4-C5 69°; C3-C4-C5-O6 19°; C4-C5-O7-P8 -167°; C5-O7-P8-O9 78°; O7-P8-O10-H17 -115°; hydrogen bond O11-H···O6 2.00 Å | 0.23 |
| 4 | C2-C3-C4-C5 56°; C3-C4-C5-O6 -135°; C4-C5-O7-P8 -169°; C5-O7-P8-O9 -170°; O7-P8-O10-H17 89°; hydrogen bond O11-H···O6 1.89 Å | 0.30 |
| 5 | C2-C3-C4-C5 69°; C3-C4-C5-O6 20°; C4-C5-O7-P8 -171°; C5-O7-P8-O9 -168°; O7-P8-O10-H17 42°; hydrogen bond O10-H···O6 1.89 Å | 0.37 |

18
C#CCCC(=O)OP(=O)(O)O conformer 1, 0.00 kcal/mol
C -0.1138 3.4683 -2.8230
C -0.3778 2.3877 -2.3608
C -0.6734 1.0850 -1.7701
C 0.1122 0.8773 -0.4805
C -0.1751 -0.4527 0.1435
O -0.9296 -1.2849 -0.2917
O 0.5175 -0.6188 1.2988
P 0.5907 -2.0864 2.0063
O 1.5367 -2.9672 1.3514
O 0.9264 -1.6774 3.4809
O -0.9019 -2.5282 2.1428
H 0.1105 4.4177 -3.2413
H -0.4305 0.2943 -2.4791
H -1.7412 1.0051 -1.5695
H 1.1863 0.9375 -0.6577
H -0.1182 1.6495 0.2541
H 1.8030 -1.9857 3.7268
H -1.3218 -2.5211 1.2691

18
C#CCCC(=O)OP(=O)(O)O conformer 2, 0.10 kcal/mol
C 0.5065 2.9343 -3.2938
C -0.0172 2.2951 -2.4174
C -0.6225 1.5004 -1.3521
C 0.3583 0.4646 -0.8151
C -0.2440 -0.3669 0.2737
O -1.3653 -0.2487 0.7020
O 0.6295 -1.2997 0.7246
P 0.3350 -2.2550 2.0136
O 1.2903 -3.3350 2.0828
O -1.1647 -2.6468 1.8794
O 0.3717 -1.2254 3.2111
H 0.9570 3.5039 -4.0681
H -1.5158 1.0022 -1.7269
H -0.9475 2.1541 -0.5437
H 0.6957 -0.2106 -1.6021
H 1.2568 0.9379 -0.4181
H -1.6976 -1.8752 1.6195
H 1.1739 -1.3294 3.7307

18
C#CCCC(=O)OP(=O)(O)O conformer 3, 0.23 kcal/mol
C -2.0481 0.2041 -2.8416
C -0.8789 0.3893 -2.6188
C 0.5270 0.6336 -2.3044
C 0.7197 1.0272 -0.8441
C 0.4430 -0.1115 0.0906
O 0.4282 -1.2763 -0.2127
O 0.2260 0.3230 1.3580
P 0.2283 -0.7406 2.5948
O 1.5694 -1.1165 2.9956
O -0.6147 0.0486 3.6539
O -0.7821 -1.8478 2.1570
H -3.0745 0.0317 -3.0498
H 0.9052 1.4330 -2.9406
H 1.1075 -0.2622 -2.5213
H 0.0869 1.8680 -0.5671
H 1.7532 1.3294 -0.6609
H -0.0759 0.2668 4.4193
H -0.5204 -2.1999 1.2920

18
C#CCCC(=O)OP(=O)(O)O conformer 4, 0.30 kcal/mol
C -2.6585 -0.1437 0.9727
C -2.1736 0.0511 -0.1129
C -1.5230 0.3197 -1.3937
C -0.3696 1.3152 -1.2381
C 0.6517 0.8611 -0.2373
O 1.1454 1.5582 0.6123
O 0.9904 -0.4397 -0.4204
P 1.8705 -1.2893 0.6619
O 2.2717 -2.5534 0.0918
O 0.9166 -1.3492 1.9166
O 2.9977 -0.3180 1.1128
H -3.1023 -0.3139 1.9220
H -2.2486 0.7272 -2.0964
H -1.1495 -0.6136 -1.8119
H 0.1408 1.4324 -2.1956
H -0.7259 2.2889 -0.9140
H 0.3293 -2.1098 1.8849
H 2.6369 0.5769 1.2454